Bond dissociation enthalpies of CC(C)(CC1CC1)C1CC1 (computed, gas phase, 298.15 K, machine-learned potential, ±0.02 eV)

bond: radicals formed; bond dissociation enthalpy (eV)
C-C: C[C](C)C1CC1 + [CH2]C1CC1; 3.529
C-C: [CH3] + C[C](CC1CC1)C1CC1; 3.678
C-C: C[C](C)CC1CC1 + [CH]1CC1; 4.118
C-H: CC(C)([CH]C1CC1)C1CC1 + [H]; 4.240
C-C: [CH2]C(C)(C)C1CC1 + [CH]1CC1; 4.283
C-H: [CH2]C(C)(CC1CC1)C1CC1 + [H]; 4.410
C-H: CC(C)(CC1CC1)[C]1CC1 + [H]; 4.572
C-H: CC(C)(C[C]1CC1)C1CC1 + [H]; 4.583
C-H: CC(C)(CC1CC1)C1[CH]C1 + [H]; 4.685
C-H: CC(C)(CC1[CH]C1)C1CC1 + [H]; 4.714